**Conformers, computed (gas phase, atoms numbered as in the SMILES, hydrogens last, ±0.004 eV)**

**C#C[C@@H]1N[C@H](S(=O)(=O)NCC)Cc2c1ncnc2[P@](C)CCNN**

| conformer | shape | relative energy (eV) |
| --- | --- | --- |
| 1 | N4-C5-S6-O7 49°; C5-S6-N9-C10 95°; S6-N9-C10-C11 -175°; N17-C18-P19-C20 -9°; C18-P19-C21-C22 30° | 0.000 |
| 2 | N4-C5-S6-O7 175°; C5-S6-N9-C10 66°; S6-N9-C10-C11 164°; N17-C18-P19-C20 107°; C18-P19-C21-C22 -84° | 0.043 |
| 3 | N4-C5-S6-O7 -51°; C5-S6-N9-C10 -98°; S6-N9-C10-C11 170°; N17-C18-P19-C20 107°; C18-P19-C21-C22 -83° | 0.097 |
| 4 | N4-C5-S6-O7 -53°; C5-S6-N9-C10 145°; S6-N9-C10-C11 72°; N17-C18-P19-C20 112°; C18-P19-C21-C22 -168° | 0.115 |
| 5 | N4-C5-S6-O7 48°; C5-S6-N9-C10 96°; S6-N9-C10-C11 -173°; N17-C18-P19-C20 54°; C18-P19-C21-C22 174° | 0.157 |

**C#C[C@@H]1N[C@H](S)[C@]2(CC[C@@H](N)[C@@H]3Cc4oncc4S3)CS[C@@H]2N1**

| conformer | shape | relative energy (eV) |
| --- | --- | --- |
| 1 | N4-C5-S6-H28 55°; C5-C7-C8-C9 42°; C7-C8-C9-C10 64°; C8-C9-C10-N11 68°; C9-C10-N11-H34 -66° | 0.000 |
| 2 | N4-C5-S6-H28 51°; C5-C7-C8-C9 46°; C7-C8-C9-C10 64°; C8-C9-C10-N11 66°; C9-C10-N11-H34 -179° | 0.003 |
| 3 | N4-C5-S6-H28 -173°; C5-C7-C8-C9 173°; C7-C8-C9-C10 174°; C8-C9-C10-N11 175°; C9-C10-N11-H34 -178° | 0.092 |
| 4 | N4-C5-S6-H28 51°; C5-C7-C8-C9 -51°; C7-C8-C9-C10 -86°; C8-C9-C10-N11 62°; C9-C10-N11-H34 -177° | 0.094 |
| 5 | N4-C5-S6-H28 52°; C5-C7-C8-C9 -51°; C7-C8-C9-C10 -86°; C8-C9-C10-N11 64°; C9-C10-N11-H34 66° | 0.138 |

**C#C[C@@H]1N[C@@]1(Br)N[C@H](NC(C)=O)C(=O)C(N)=O**

| conformer | shape | relative energy (eV) |
| --- | --- | --- |
| 1 | N4-C5-N7-C8 -72°; C5-N7-C8-N9 -93°; N7-C8-N9-C10 -51°; C8-N9-C10-C11 178°; N7-C8-C13-O14 125°; hydrogen bond N4-H···O17 2.08 Å; hydrogen bond N7-H···O12 2.12 Å | 0.000 |
| 2 | N4-C5-N7-C8 -69°; C5-N7-C8-N9 -176°; N7-C8-N9-C10 67°; C8-N9-C10-C11 -178°; N7-C8-C13-O14 88°; hydrogen bond N7-H···O12 2.30 Å | 0.057 |
| 3 | N4-C5-N7-C8 168°; C5-N7-C8-N9 -58°; N7-C8-N9-C10 155°; C8-N9-C10-C11 173°; N7-C8-C13-O14 121°; hydrogen bond N7-H···O17 2.12 Å | 0.075 |
| 4 | N4-C5-N7-C8 159°; C5-N7-C8-N9 73°; N7-C8-N9-C10 58°; C8-N9-C10-C11 -174°; N7-C8-C13-O14 110°; hydrogen bond N7-H···O12 2.28 Å | 0.083 |
| 5 | N4-C5-N7-C8 -66°; C5-N7-C8-N9 -96°; N7-C8-N9-C10 117°; C8-N9-C10-C11 174°; N7-C8-C13-O14 107°; hydrogen bond N4-H···O17 2.11 Å | 0.092 |

**C#C[C@@H]1N[C@]1(Br)N[C@@H](NC(C)=O)C(=O)C(N)=O**

| conformer | shape | relative energy (eV) |
| --- | --- | --- |
| 1 | N4-C5-N7-C8 72°; C5-N7-C8-N9 94°; N7-C8-N9-C10 49°; C8-N9-C10-C11 -174°; N7-C8-C13-O14 -124°; hydrogen bond N4-H···O17 2.08 Å; hydrogen bond N7-H···O12 2.12 Å | 0.000 |
| 2 | N4-C5-N7-C8 -167°; C5-N7-C8-N9 57°; N7-C8-N9-C10 -162°; C8-N9-C10-C11 -172°; N7-C8-C13-O14 -121°; hydrogen bond N7-H···O17 2.08 Å | 0.025 |
| 3 | N4-C5-N7-C8 -147°; C5-N7-C8-N9 151°; N7-C8-N9-C10 132°; C8-N9-C10-C11 -175°; N7-C8-C13-O14 122°; hydrogen bond N7-H···O17 2.06 Å | 0.053 |
| 4 | N4-C5-N7-C8 42°; C5-N7-C8-N9 -66°; N7-C8-N9-C10 -66°; C8-N9-C10-C11 166°; N7-C8-C13-O14 -103° | 0.093 |
| 5 | N4-C5-N7-C8 49°; C5-N7-C8-N9 -64°; N7-C8-N9-C10 -171°; C8-N9-C10-C11 -172°; N7-C8-C13-O14 -102°; hydrogen bond N9-H···N4 2.16 Å | 0.153 |

**C#C[C@@H]1N[C@]1(Br)N[C@H](NC(C)=O)C(=O)C(N)=O**

| conformer | shape | relative energy (eV) |
| --- | --- | --- |
| 1 | N4-C5-N7-C8 80°; C5-N7-C8-N9 -76°; N7-C8-N9-C10 -92°; C8-N9-C10-C11 -173°; N7-C8-C13-O14 -15° | 0.000 |
| 2 | N4-C5-N7-C8 59°; C5-N7-C8-N9 -69°; N7-C8-N9-C10 -153°; C8-N9-C10-C11 -178°; N7-C8-C13-O14 47°; hydrogen bond N9-H···N4 2.18 Å | 0.043 |
| 3 | N4-C5-N7-C8 -149°; C5-N7-C8-N9 -83°; N7-C8-N9-C10 -64°; C8-N9-C10-C11 173°; N7-C8-C13-O14 176°; hydrogen bond N16-H···O12 2.08 Å | 0.070 |
| 4 | N4-C5-N7-C8 -148°; C5-N7-C8-N9 -134°; N7-C8-N9-C10 -157°; C8-N9-C10-C11 -177°; N7-C8-C13-O14 46° | 0.100 |
| 5 | N4-C5-N7-C8 92°; C5-N7-C8-N9 -57°; N7-C8-N9-C10 144°; C8-N9-C10-C11 174°; N7-C8-C13-O14 122°; hydrogen bond N7-H···O17 2.10 Å | 0.121 |

**C#C[C@@H]1N[C@@]2(NO)SCN[C@@H]2[C@@H](S)C[C@]1(CCO)CNC(C)=O**

| conformer | shape | relative energy (eV) |
| --- | --- | --- |
| 1 | N4-C5-N6-O7 -178°; C5-N6-O7-H28 -108°; C11-C12-S13-H34 -20°; C14-C15-C16-C17 -48°; C15-C16-C17-O18 -62°; hydrogen bond N6-H···O23 2.12 Å; hydrogen bond N10-H···O7 2.04 Å; hydrogen bond N20-H···O18 2.08 Å | 0.000 |
| 2 | N4-C5-N6-O7 158°; C5-N6-O7-H28 -49°; C11-C12-S13-H34 -37°; C14-C15-C16-C17 -53°; C15-C16-C17-O18 85°; hydrogen bond N4-H···O23 1.99 Å; hydrogen bond N10-H···O7 2.18 Å | 0.090 |
| 3 | N4-C5-N6-O7 -99°; C5-N6-O7-H28 107°; C11-C12-S13-H34 175°; C14-C15-C16-C17 63°; C15-C16-C17-O18 62°; hydrogen bond O7-H···O23 1.89 Å; hydrogen bond N20-H···N4 2.01 Å | 0.172 |
| 4 | N4-C5-N6-O7 61°; C5-N6-O7-H28 93°; C11-C12-S13-H34 -15°; C14-C15-C16-C17 47°; C15-C16-C17-O18 54° | 0.241 |
| 5 | N4-C5-N6-O7 56°; C5-N6-O7-H28 102°; C11-C12-S13-H34 -27°; C14-C15-C16-C17 50°; C15-C16-C17-O18 56°; hydrogen bond N6-H···O23 2.22 Å; hydrogen bond N20-H···N4 2.08 Å | 0.255 |